Computed bond dissociation enthalpy by substituent (gas phase, 298.15 K, machine-learned potential, ±0.6 kcal/mol):

| substituent | molecule | product | bond dissociation enthalpy (kcal/mol) |
| --- | --- | --- | --- |
| 4-pyridyl | CCC(Cc1ccncc1)OC(C)=O | CC[CH]OC(C)=O + [CH2]c1ccncc1 | 79.1 |
| aminomethyl | CCC(CCN)OC(C)=O | CC[CH]OC(C)=O + [CH2]CN | 90.6 |
| hydroxymethyl | CCC(CCO)OC(C)=O | CC[CH]OC(C)=O + [CH2]CO | 93.0 |
| propargyl | C#CCCC(CC)OC(C)=O | C#CC[CH2] + CC[CH]OC(C)=O | 90.3 |
| methoxy | CCC(COC)OC(C)=O | CC[CH]OC(C)=O + [CH2]OC | 85.7 |
| H | CCC(C)OC(C)=O | CC[CH]OC(C)=O + [CH3] | 90.2 |
| vinyl | C=CCC(CC)OC(C)=O | [CH2]C=C + CC[CH]OC(C)=O | 75.2 |
| 4-(trifluoromethyl)phenyl | CCC(Cc1ccc(C(F)(F)F)cc1)OC(C)=O | CC[CH]OC(C)=O + [CH2]c1ccc(C(F)(F)F)cc1 | 78.4 |

| substituent | molecule | product | bond dissociation enthalpy (kcal/mol) |
| --- | --- | --- | --- |
| bromo | O=CCNC(=O)NCBr | O=[C]NCC=O + [NH]CBr | 95.8 |
| amino | NCNC(=O)NCC=O | [NH]CN + O=[C]NCC=O | 93.8 |
| ethynyl | C#CCNC(=O)NCC=O | C#CC[NH] + O=[C]NCC=O | 94.8 |
| carboxy | O=CCNC(=O)NCC(=O)O | O=[C]NCC=O + [NH]CC(=O)O | 95.3 |
| vinyl | C=CCNC(=O)NCC=O | C=CC[NH] + O=[C]NCC=O | 95.4 |
| formyl | O=CCNC(=O)NCC=O | [NH]CC=O + O=[C]NCC=O | 95.9 |
| isopropyl | CC(C)CNC(=O)NCC=O | CC(C)C[NH] + O=[C]NCC=O | 94.7 |
| cyano | N#CCNC(=O)NCC=O | N#CC[NH] + O=[C]NCC=O | 95.4 |
| cyclopropyl | O=CCNC(=O)NCC1CC1 | O=[C]NCC=O + [NH]CC1CC1 | 95.1 |
| methoxycarbonyl | COC(=O)CNC(=O)NCC=O | COC(=O)C[NH] + O=[C]NCC=O | 95.1 |
| ethyl | CCCNC(=O)NCC=O | CCC[NH] + O=[C]NCC=O | 95.0 |
| benzyl | O=CCNC(=O)NCCc1ccccc1 | O=[C]NCC=O + [NH]CCc1ccccc1 | 95.9 |
| fluoro | O=CCNC(=O)NCF | O=[C]NCC=O + [NH]CF | 95.0 |
| nitro | O=CCNC(=O)NC[N+](=O)[O-] | O=[C]NCC=O + [NH]C[N+](=O)[O-] | 95.6 |
| H | CNC(=O)NCC=O | C[NH] + O=[C]NCC=O | 94.7 |
| acetamido | CC(=O)NCNC(=O)NCC=O | CC(=O)NC[NH] + O=[C]NCC=O | 98.4 |
| chloro | O=CCNC(=O)NCCl | O=[C]NCC=O + [NH]CCl | 95.4 |
| methoxy | COCNC(=O)NCC=O | COC[NH] + O=[C]NCC=O | 96.1 |
| methyl | CCNC(=O)NCC=O | CC[NH] + O=[C]NCC=O | 94.9 |
| methylthio | CSCNC(=O)NCC=O | CSC[NH] + O=[C]NCC=O | 94.3 |
| acetyl | CC(=O)CNC(=O)NCC=O | CC(=O)C[NH] + O=[C]NCC=O | 96.1 |
| methylsulfonyl | CS(=O)(=O)CNC(=O)NCC=O | CS(=O)(=O)C[NH] + O=[C]NCC=O | 97.2 |
| acetoxy | CC(=O)OCNC(=O)NCC=O | CC(=O)OC[NH] + O=[C]NCC=O | 98.0 |
| mercapto | O=CCNC(=O)NCS | O=[C]NCC=O + [NH]CS | 95.6 |
| phenyl | O=CCNC(=O)NCc1ccccc1 | O=[C]NCC=O + [NH]Cc1ccccc1 | 95.6 |
| tert-butyl | CC(C)(C)CNC(=O)NCC=O | CC(C)(C)C[NH] + O=[C]NCC=O | 94.8 |
| hydroxy | O=CCNC(=O)NCO | O=[C]NCC=O + [NH]CO | 97.2 |
| hydroxymethyl | O=CCNC(=O)NCCO | O=[C]NCC=O + [NH]CCO | 96.0 |
| aminomethyl | NCCNC(=O)NCC=O | [NH]CCN + O=[C]NCC=O | 96.4 |
| trifluoromethyl | O=CCNC(=O)NCC(F)(F)F | O=[C]NCC=O + [NH]CC(F)(F)F | 95.9 |
| dimethylamino | CN(C)CNC(=O)NCC=O | CN(C)C[NH] + O=[C]NCC=O | 96.7 |
| carbamoyl | NC(=O)CNC(=O)NCC=O | [NH]CC(N)=O + O=[C]NCC=O | 94.6 |

| substituent | molecule | product | bond dissociation enthalpy (kcal/mol) |
| --- | --- | --- | --- |
| fluoro | CC(C)(C)COc1cccc(F)c1 | CC(C)(C)[CH]Oc1cccc(F)c1 + [H] | 97.3 |
| chloro | CC(C)(C)COc1cccc(Cl)c1 | CC(C)(C)[CH]Oc1cccc(Cl)c1 + [H] | 97.4 |
| isopropyl | CC(C)c1cccc(OCC(C)(C)C)c1 | CC(C)c1cccc(O[CH]C(C)(C)C)c1 + [H] | 96.9 |
| bromo | CC(C)(C)COc1cccc(Br)c1 | CC(C)(C)[CH]Oc1cccc(Br)c1 + [H] | 97.3 |
| cyano | CC(C)(C)COc1cccc(C#N)c1 | CC(C)(C)[CH]Oc1cccc(C#N)c1 + [H] | 97.6 |
| methoxycarbonyl | COC(=O)c1cccc(OCC(C)(C)C)c1 | COC(=O)c1cccc(O[CH]C(C)(C)C)c1 + [H] | 97.5 |
| methyl | Cc1cccc(OCC(C)(C)C)c1 | Cc1cccc(O[CH]C(C)(C)C)c1 + [H] | 97.0 |
| vinyl | C=Cc1cccc(OCC(C)(C)C)c1 | C=Cc1cccc(O[CH]C(C)(C)C)c1 + [H] | 97.0 |
| acetyl | CC(=O)c1cccc(OCC(C)(C)C)c1 | CC(=O)c1cccc(O[CH]C(C)(C)C)c1 + [H] | 97.6 |
| methylthio | CSc1cccc(OCC(C)(C)C)c1 | CSc1cccc(O[CH]C(C)(C)C)c1 + [H] | 97.1 |
| acetoxy | CC(=O)Oc1cccc(OCC(C)(C)C)c1 | CC(=O)Oc1cccc(O[CH]C(C)(C)C)c1 + [H] | 97.1 |
| ethyl | CCc1cccc(OCC(C)(C)C)c1 | CCc1cccc(O[CH]C(C)(C)C)c1 + [H] | 96.9 |
| carboxy | CC(C)(C)COc1cccc(C(=O)O)c1 | CC(C)(C)[CH]Oc1cccc(C(=O)O)c1 + [H] | 97.5 |
| acetamido | CC(=O)Nc1cccc(OCC(C)(C)C)c1 | CC(=O)Nc1cccc(O[CH]C(C)(C)C)c1 + [H] | 97.4 |
| formyl | CC(C)(C)COc1cccc(C=O)c1 | CC(C)(C)[CH]Oc1cccc(C=O)c1 + [H] | 97.7 |
| carbamoyl | CC(C)(C)COc1cccc(C(N)=O)c1 | CC(C)(C)[CH]Oc1cccc(C(N)=O)c1 + [H] | 97.6 |
| tert-butyl | CC(C)(C)COc1cccc(C(C)(C)C)c1 | CC(C)(C)[CH]Oc1cccc(C(C)(C)C)c1 + [H] | 96.9 |
| dimethylamino | CN(C)c1cccc(OCC(C)(C)C)c1 | CN(C)c1cccc(O[CH]C(C)(C)C)c1 + [H] | 96.9 |
| cyclopropyl | CC(C)(C)COc1cccc(C2CC2)c1 | CC(C)(C)[CH]Oc1cccc(C2CC2)c1 + [H] | 96.9 |
| nitro | CC(C)(C)COc1cccc([N+](=O)[O-])c1 | CC(C)(C)[CH]Oc1cccc([N+](=O)[O-])c1 + [H] | 97.8 |
| methoxy | COc1cccc(OCC(C)(C)C)c1 | COc1cccc(O[CH]C(C)(C)C)c1 + [H] | 97.1 |
| ethynyl | C#Cc1cccc(OCC(C)(C)C)c1 | C#Cc1cccc(O[CH]C(C)(C)C)c1 + [H] | 97.3 |
| hydroxy | CC(C)(C)COc1cccc(O)c1 | CC(C)(C)[CH]Oc1cccc(O)c1 + [H] | 97.2 |
| phenyl | CC(C)(C)COc1cccc(-c2ccccc2)c1 | CC(C)(C)[CH]Oc1cccc(-c2ccccc2)c1 + [H] | 97.0 |
| amino | CC(C)(C)COc1cccc(N)c1 | CC(C)(C)[CH]Oc1cccc(N)c1 + [H] | 97.0 |
| methylsulfonyl | CC(C)(C)COc1cccc(S(C)(=O)=O)c1 | CC(C)(C)[CH]Oc1cccc(S(C)(=O)=O)c1 + [H] | 97.6 |
| hydroxymethyl | CC(C)(C)COc1cccc(CO)c1 | CC(C)(C)[CH]Oc1cccc(CO)c1 + [H] | 97.2 |
| trifluoromethyl | CC(C)(C)COc1cccc(C(F)(F)F)c1 | CC(C)(C)[CH]Oc1cccc(C(F)(F)F)c1 + [H] | 97.5 |
| aminomethyl | CC(C)(C)COc1cccc(CN)c1 | CC(C)(C)[CH]Oc1cccc(CN)c1 + [H] | 97.2 |
| H | CC(C)(C)COc1ccccc1 | CC(C)(C)[CH]Oc1ccccc1 + [H] | 97.0 |
| mercapto | CC(C)(C)COc1cccc(S)c1 | CC(C)(C)[CH]Oc1cccc(S)c1 + [H] | 97.2 |